Conformers, computed (isolated molecules, atoms numbered as in the SMILES, hydrogens last, ±0.004 eV)

C[Si](C)(C)N(c1ccc(C#N)s1)[C@H]1CC[C@@H]2CCC[C@@]21/C=N/O

conformer,shape,relative energy (eV)
1,C1-Si2-N5-C6 -76°; Si2-N5-C6-C7 70°; Si2-N5-C13-C14 153°; C19-C20-C21-N22 -12°; C21-N22-O23-H48 -177°,0.000
2,C1-Si2-N5-C6 -53°; Si2-N5-C6-C7 -78°; Si2-N5-C13-C14 134°; C19-C20-C21-N22 105°; C21-N22-O23-H48 -179°,0.019
3,C1-Si2-N5-C6 112°; Si2-N5-C6-C7 -60°; Si2-N5-C13-C14 -7°; C19-C20-C21-N22 129°; C21-N22-O23-H48 179°,0.035
4,C1-Si2-N5-C6 -112°; Si2-N5-C6-C7 105°; Si2-N5-C13-C14 -11°; C19-C20-C21-N22 132°; C21-N22-O23-H48 179°,0.037
5,C1-Si2-N5-C6 -3°; Si2-N5-C6-C7 -74°; Si2-N5-C13-C14 -7°; C19-C20-C21-N22 -4°; C21-N22-O23-H48 -177°,0.042

C[Si](C)(C)N(c1cnon1)S(=O)(=O)c1nn[nH]c1C(N)=O

conformer,shape,relative energy (eV)
1,C1-Si2-N5-C6 -93°; Si2-N5-C6-C7 -130°; Si2-N5-S11-O12 -29°; N5-S11-C14-N15 50°; N17-C18-C19-N20 -179°; hydrogen bond N20-H···O12 1.87 Å,0.000
2,C1-Si2-N5-C6 -118°; Si2-N5-C6-C7 -114°; Si2-N5-S11-O12 8°; N5-S11-C14-N15 59°; N17-C18-C19-N20 180°; hydrogen bond N20-H···O13 1.85 Å,0.027
3,C1-Si2-N5-C6 -105°; Si2-N5-C6-C7 -133°; Si2-N5-S11-O12 13°; N5-S11-C14-N15 -68°; N17-C18-C19-N20 -177°; hydrogen bond N20-H···O12 1.86 Å,0.076
4,C1-Si2-N5-C6 48°; Si2-N5-C6-C7 -146°; Si2-N5-S11-O12 177°; N5-S11-C14-N15 -57°; N17-C18-C19-N20 -180°; hydrogen bond N20-H···O13 1.86 Å,0.105

C[Si](C)(C)N(c1nc[nH]n1)S(=O)(=O)C1CC1

conformer,shape,relative energy (eV)
1,C1-Si2-N5-C6 23°; Si2-N5-C6-N7 -130°; Si2-N5-S11-O12 -4°; N5-S11-C14-C15 -155°,0.000
2,C1-Si2-N5-C6 -96°; Si2-N5-C6-N7 50°; Si2-N5-S11-O12 -133°; N5-S11-C14-C15 -153°,0.009
3,C1-Si2-N5-C6 -96°; Si2-N5-C6-N7 57°; Si2-N5-S11-O12 -142°; N5-S11-C14-C15 89°,0.031
4,C1-Si2-N5-C6 -85°; Si2-N5-C6-N7 52°; Si2-N5-S11-O12 -136°; N5-S11-C14-C15 47°,0.133